Calculated geometry (isolated molecules, Å, at the energy minimum)

CO[C@]12CSC[C@@]1(C(F)F)[C@@H](S(C)(=O)=O)C2, C9H14F2O3S2

Rotational constants (GHz): 0.578, 0.378, 0.352

30
CO[C@]12CSC[C@@]1(C(F)F)[C@@H](S(C)(=O)=O)C2 C9H14F2O3S2
O 2.16 -0.57 -0.91
H -3.75 0.74 -0.42
C -0.31 -1.45 -1.56
H 1.02 0.36 2.10
H 3.97 -0.25 -1.75
S 0.99 -2.01 1.75
C 3.37 0.17 -0.95
F -1.61 -1.85 -1.72
H 2.62 -0.25 1.63
H 3.17 1.23 -1.16
H -1.03 -2.55 0.57
C -0.19 -0.70 -0.26
H 0.96 1.71 -1.31
S -1.86 1.43 0.81
H -1.28 0.91 -1.37
O -1.35 1.13 2.12
H 0.80 2.11 0.41
H -3.20 -0.51 0.73
C 0.64 1.35 -0.34
O -2.08 2.80 0.44
H -1.23 -1.13 1.62
F -0.04 -0.66 -2.63
H -4.06 0.94 1.32
C 1.21 -0.06 -0.02
C -0.78 0.75 -0.42
H 0.33 -2.33 -1.60
H 3.92 0.10 -0.01
C 1.56 -0.32 1.44
C -3.37 0.55 0.58
C -0.57 -1.62 0.91

CO[C@]12CSCC[C@]1(OC(=O)[C@@H]1CCC[C@H]1Cl)S2, C12H17ClO3S2

Rotational constants (GHz): 0.557, 0.216, 0.206

35
CO[C@]12CSCC[C@]1(OC(=O)[C@@H]1CCC[C@H]1Cl)S2 C12H17ClO3S2
H -2.71 2.39 -1.41
H 2.53 -1.18 -3.08
C -3.16 1.57 -0.86
O -0.35 2.09 -0.75
H 1.78 1.18 -2.20
C 1.57 -2.09 0.49
H -4.57 0.07 0.90
C -2.42 0.05 0.93
H 0.83 -0.94 -2.67
H -4.67 2.50 0.44
H 4.00 -2.07 1.98
H -3.89 0.80 2.35
O 3.58 -0.76 0.41
H -3.01 2.70 0.98
H -1.64 0.42 1.59
O 0.13 -0.09 -0.44
C -2.14 0.47 -0.54
C 2.20 -0.73 0.61
C -3.70 2.01 0.51
Cl -2.43 -1.72 1.15
C 4.29 -1.09 1.59
H 0.50 -2.08 0.67
H 3.25 0.49 -1.46
S 1.95 -2.55 -1.27
C 1.51 0.25 -0.26
H 2.05 -2.85 1.09
C -3.76 0.69 1.28
H 5.34 -1.11 1.32
C 2.18 0.37 -1.59
H -3.97 1.15 -1.46
C -0.71 0.96 -0.62
H -2.23 -0.39 -1.19
S 1.73 0.85 1.42
H 4.12 -0.33 2.36
C 1.84 -0.99 -2.27

CO[C@]12N[C@H](CCCO)CC[C@H]1[C@H](P(C)C)CO2, C13H26NO3P

Rotational constants (GHz): 0.778, 0.219, 0.213

44
CO[C@]12N[C@H](CCCO)CC[C@H]1[C@H](P(C)C)CO2 C13H26NO3P
H -0.22 -2.36 -0.37
O -0.75 1.79 -0.90
H 0.71 -0.14 -2.25
H 0.39 3.34 -0.16
H 1.16 -0.26 0.75
H -2.04 -3.77 -0.54
H -0.29 -2.39 -2.13
H -3.30 -3.83 1.62
H 2.25 1.33 -1.32
C -0.32 -1.73 -1.26
H -3.78 -3.74 -0.70
H -3.93 -2.22 1.28
C 1.58 1.53 -0.47
H 4.25 3.94 0.65
H 0.62 2.94 -1.88
H -3.76 -1.30 -1.09
H 0.65 0.77 2.65
H 2.73 4.36 -0.13
H -0.88 1.37 3.31
H 1.79 -1.21 -1.36
C -0.61 0.80 0.10
C 3.98 0.93 0.83
H 4.38 0.83 -0.19
H -2.54 0.34 0.07
P 2.62 2.16 0.92
H -1.69 -0.34 -2.10
C -2.87 -1.91 -1.28
C -1.65 -1.00 -1.22
N -1.66 -0.17 -0.00
O -1.91 -2.37 1.72
H -0.84 -0.21 2.51
C 3.44 3.55 0.03
C 0.80 0.25 -0.14
C -2.92 -3.15 -0.38
O -0.75 1.50 1.31
H -2.96 -2.25 -2.31
C 0.81 -0.72 -1.32
H 4.79 1.24 1.49
C 0.47 2.53 -0.88
H 3.85 3.23 -0.93
H 3.63 -0.04 1.16
C -0.43 0.80 2.50
C -3.08 -2.89 1.11
H -1.73 -1.53 1.27

CO[C@]12N[C@H]3CCC[C@H]3[C@H]1CC[C@H]2S[C@H](O)c1ncsn1, C14H21N3O2S2

Rotational constants (GHz): 0.548, 0.148, 0.143

42
CO[C@]12N[C@H]3CCC[C@H]3[C@H]1CC[C@H]2S[C@H](O)c1ncsn1 C14H21N3O2S2
C 1.78 -1.04 0.96
H 2.02 -1.92 1.55
C -3.78 1.59 0.08
H -4.69 4.58 -0.59
O -2.42 0.22 -1.25
H 2.04 1.73 -0.93
S -1.32 1.19 1.07
C 0.30 -1.12 0.54
C -0.52 -0.35 1.61
C 2.57 -1.04 -0.36
C 3.51 0.16 -0.61
N -4.98 1.31 0.56
H -1.55 -0.22 -1.27
H 1.79 1.11 1.30
H 0.25 0.91 3.24
H 0.24 0.47 -0.67
H 3.86 0.63 0.31
C -2.72 0.53 0.08
H 4.40 -0.18 -1.15
N -3.52 2.84 -0.40
N 0.24 -0.54 -0.79
O -0.03 -2.50 0.50
H -1.30 -1.00 2.02
H 1.13 0.63 -2.96
C 1.95 0.16 -2.42
H -3.10 -0.33 0.63
H 0.63 -0.81 3.37
H -2.10 -2.29 0.36
C -1.26 -2.81 -0.12
C 2.73 1.12 -1.52
H -1.26 -2.57 -1.18
C 0.53 0.03 2.67
H 3.13 -1.97 -0.45
H 3.38 1.80 -2.07
H 2.63 -0.27 -3.17
C 1.82 0.18 1.88
H 1.32 -1.88 -1.97
C 1.48 -0.93 -1.47
S -5.89 2.67 0.41
H 2.71 0.21 2.51
H -1.40 -3.88 0.01
C -4.61 3.55 -0.29